Computed electron affinities of radicals (isolated molecules, 298.15 K, machine-learned potential, ±0.5 kcal/mol)

radical: anion, electron affinity (kcal/mol)
[CH2]C(=O)CC(=O)N=CCC: [CH2-]C(=O)CC(=O)N=CCC, 54.3
CCC=NC(=O)[CH]C(C)=O: CCC=NC(=O)[CH-]C(C)=O, 67.0